**Conformers (computed, gas phase, atoms numbered as in the SMILES, hydrogens last, machine-learned potential, ±0.004 eV)**

**CP(C)[C@H]1CCCC[C@@]1(Cc1ccc2cccnc2c1)C(C)(C)C**

conformer	shape	ΔE (eV)
1	C1-P2-C4-C5 67°; C8-C9-C10-C11 -50°; C9-C10-C11-C12 91°; C8-C9-C21-C22 -39°; P2 on C4 equatorial; C10 on C9 equatorial; C21 on C9 axial	0.000
2	C1-P2-C4-C5 -35°; C8-C9-C10-C11 -53°; C9-C10-C11-C12 -92°; C8-C9-C21-C22 -157°; P2 on C4 equatorial; C10 on C9 equatorial; C21 on C9 axial	0.018
3	C1-P2-C4-C5 63°; C8-C9-C10-C11 -52°; C9-C10-C11-C12 -92°; C8-C9-C21-C22 73°	0.099
4	C1-P2-C4-C5 67°; C8-C9-C10-C11 60°; C9-C10-C11-C12 -71°; C8-C9-C21-C22 -39°; P2 on C4 equatorial; C10 on C9 equatorial; C21 on C9 axial	0.150
5	C1-P2-C4-C5 162°; C8-C9-C10-C11 -41°; C9-C10-C11-C12 -83°; C8-C9-C21-C22 84°; P2 on C4 equatorial; C10 on C9 equatorial; C21 on C9 axial	0.150

**N#C[C@]1(C(F)(F)F)SC[C@H]2C[C@H](C(=O)Nc3nn[nH]n3)C[C@H]21**

conformer	shape	ΔE (eV)
1	C2-C3-C4-F5 -50°; C11-C12-C13-O14 -12°; C12-C13-N15-C16 -5°; C13-N15-C16-N17 3°	0.000
2	C2-C3-C4-F5 64°; C11-C12-C13-O14 -101°; C12-C13-N15-C16 4°; C13-N15-C16-N17 -1°	0.029
3	C2-C3-C4-F5 -56°; C11-C12-C13-O14 -16°; C12-C13-N15-C16 -1°; C13-N15-C16-N17 -1°	0.037
4	C2-C3-C4-F5 -177°; C11-C12-C13-O14 -18°; C12-C13-N15-C16 -2°; C13-N15-C16-N17 -174°	0.037
5	C2-C3-C4-F5 -177°; C11-C12-C13-O14 -102°; C12-C13-N15-C16 4°; C13-N15-C16-N17 180°	0.042

**N#C[C@]1(C(F)(F)F)SC[C@H]2C[C@H](C(=O)Nc3nn[nH]n3)C[C@@H]21**

conformer	shape	ΔE (eV)
1	C2-C3-C4-F5 177°; C11-C12-C13-O14 -14°; C12-C13-N15-C16 -5°; C13-N15-C16-N17 -2°	0.000
2	C2-C3-C4-F5 -62°; C11-C12-C13-O14 -15°; C12-C13-N15-C16 -5°; C13-N15-C16-N17 -180°	0.010
3	C2-C3-C4-F5 -61°; C11-C12-C13-O14 -103°; C12-C13-N15-C16 3°; C13-N15-C16-N17 -1°	0.033
4	C2-C3-C4-F5 178°; C11-C12-C13-O14 -102°; C12-C13-N15-C16 4°; C13-N15-C16-N17 177°	0.043
5	C2-C3-C4-F5 178°; C11-C12-C13-O14 -14°; C12-C13-N15-C16 174°; C13-N15-C16-N17 -175°	0.091

**N#C[C@]1(C(F)(F)F)SC[C@H]2C[C@@H](C(=O)Nc3nn[nH]n3)C[C@@H]21**

conformer	shape	ΔE (eV)
1	C2-C3-C4-F5 -62°; C11-C12-C13-O14 16°; C12-C13-N15-C16 0°; C13-N15-C16-N17 -179°	0.000
2	C2-C3-C4-F5 -62°; C11-C12-C13-O14 16°; C12-C13-N15-C16 1°; C13-N15-C16-N17 2°	0.018
3	C2-C3-C4-F5 178°; C11-C12-C13-O14 97°; C12-C13-N15-C16 -5°; C13-N15-C16-N17 10°	0.019
4	C2-C3-C4-F5 58°; C11-C12-C13-O14 97°; C12-C13-N15-C16 -6°; C13-N15-C16-N17 -178°	0.025

**CP(C)CN[C@H]1C[C@]2(Cl)CCCN[C@]2(C#N)N1**

conformer	shape	ΔE (eV)
1	C1-P2-C4-N5 -170°; P2-C4-N5-C6 -177°; C4-N5-C6-C7 179°; C7 on C8 equatorial; Cl9 on C8 axial; C15 on C14 equatorial; N17 on C14 axial	0.000
2	C1-P2-C4-N5 51°; P2-C4-N5-C6 178°; C4-N5-C6-C7 70°; C7 on C8 equatorial; Cl9 on C8 axial; C15 on C14 equatorial; N17 on C14 axial	0.034
3	C1-P2-C4-N5 -75°; P2-C4-N5-C6 178°; C4-N5-C6-C7 69°; C7 on C8 equatorial; Cl9 on C8 axial; C15 on C14 equatorial; N17 on C14 axial	0.051
4	C1-P2-C4-N5 170°; P2-C4-N5-C6 -179°; C4-N5-C6-C7 69°; C7 on C8 equatorial; Cl9 on C8 axial; C15 on C14 equatorial; N17 on C14 axial	0.067

**CP(C)CN[C@H]1C[C@]2(Cl)CCCN[C@@]2(C#N)N1**

conformer	shape	ΔE (eV)
1	C1-P2-C4-N5 -52°; P2-C4-N5-C6 176°; C4-N5-C6-C7 78°; C7 on C8 equatorial; Cl9 on C8 axial; C15 on C14 axial; N17 on C14 equatorial	0.000
2	C1-P2-C4-N5 -168°; P2-C4-N5-C6 -173°; C4-N5-C6-C7 179°; C7 on C8 equatorial; Cl9 on C8 axial; C15 on C14 axial; N17 on C14 equatorial	0.001
3	C1-P2-C4-N5 73°; P2-C4-N5-C6 77°; C4-N5-C6-C7 79°; C7 on C8 equatorial; Cl9 on C8 axial; C15 on C14 axial; N17 on C14 equatorial	0.021
4	C1-P2-C4-N5 75°; P2-C4-N5-C6 178°; C4-N5-C6-C7 72°; C7 on C8 equatorial; Cl9 on C8 axial; C15 on C14 axial; N17 on C14 equatorial	0.039
5	C1-P2-C4-N5 -77°; P2-C4-N5-C6 -172°; C4-N5-C6-C7 -68°; C7 on C8 equatorial; Cl9 on C8 axial; C15 on C14 axial; N17 on C14 equatorial	0.073